**Bond dissociation enthalpies of O=C(O)c1cc(Br)ccn1, calculated (gas phase, 298.15 K, machine-learned potential, ±0.5 kcal/mol)**

| bond | radicals formed | bond dissociation enthalpy (kcal/mol) |
| --- | --- | --- |
| C-O | O=[C]c1cc(Br)ccn1 + hydroxyl radical ([OH]) | 112.8 |
| C-C | O=[C]O + Brc1c[c]ncc1 | 101.9 |
| C-Br | O=C(O)c1c[c]ccn1 + bromine atom ([Br]) | 80.9 |
| O-H | [O]C(=O)c1cc(Br)ccn1 + hydrogen atom ([H]) | 113.0 |
| C-H | O=C(O)c1[c]c(Br)ccn1 + hydrogen atom ([H]) | 117.2 |
| C-H | O=C(O)c1cc(Br)[c]cn1 + hydrogen atom ([H]) | 115.5 |
| C-H | O=C(O)c1cc(Br)c[c]n1 + hydrogen atom ([H]) | 109.4 |